Bonds broken and formed, calculated (isolated molecules, 298.15 K, bond dissociation enthalpies in kJ/mol, from a machine-learned potential, ±1.9 kJ/mol)

C#Cc1ncno1 + C -> Cc1ncno1 + C#C; broken C-C in C#Cc1ncno1 597.6, C-H in C 438.0; formed C-C in Cc1ncno1 481.1, C-H in C#C 557.2; ΔH 1035.6 - 1038.3 = -2.7 kJ/mol

C#Cc1ncns1 + S -> C#CS + c1ncsn1; broken C-C in C#Cc1ncns1 576.0, S-H in S 380.5; formed C-S in C#CS 449.8, C-H in c1ncsn1 472.3; ΔH 956.5 - 922.1 = 34.4 kJ/mol